Geometry (computed, isolated molecules, Å, at the energy minimum)

44
C15H20N4O4S
C -1.9303 0.9348 1.0376
H 1.0710 1.1968 1.9064
H -1.9326 -0.8450 2.2737
C -0.7555 1.0153 0.0569
H -0.7020 -2.8879 -1.4416
C -2.3498 -0.5270 1.3156
H -0.3157 2.0112 0.1500
C 0.8389 0.1388 1.7532
O 2.5733 2.2124 0.0090
C -1.8435 -1.4363 0.2143
H 1.0054 -2.7331 -1.0740
C 2.8061 -0.6084 -0.1622
H 0.4704 -1.6221 -3.2225
C 2.0775 -0.6778 2.0981
C 0.0760 -2.1723 -1.1694
C -0.3111 -1.4790 0.1431
O -4.2700 0.0307 2.5685
H -2.2562 -1.0979 -0.7393
H 0.0353 -0.1103 2.4479
H 2.3810 -0.4713 3.1238
H -2.2132 -2.4519 0.3589
C 0.2395 -1.1523 -2.2692
O 1.3465 -0.3049 -1.9981
N 1.1213 4.0232 -3.7079
N 0.1880 3.1422 -3.6588
C 1.4151 2.3919 -1.9959
H -1.6886 1.4314 1.9758
N 3.1972 -0.4043 1.2126
C 1.8819 1.6193 -0.7928
H 2.6121 -1.6708 -0.3111
H 1.8610 -1.7480 2.0413
S 2.2630 3.7658 -2.5236
C -3.8451 -0.6076 1.4560
H -2.7684 1.4837 0.6057
H -0.6667 -0.5529 -2.4002
H -5.2332 -0.0383 2.5701
H 3.6283 -0.3409 -0.8254
H 3.4893 0.5571 1.3325
H -1.1197 0.9425 -0.9664
C 0.3237 -0.0533 0.3106
C 1.5361 0.1363 -0.6639
N 0.3296 2.1944 -2.7033
H 0.0370 -2.0942 0.9760
O -4.6028 -1.1399 0.6879

Structure: O=C(O)[C@@H]1CC[C@]23CCNC[C@@]2(C(=O)c2nnns2)OCC[C@@H]3C1

14
C4H5BrN2O2
O -0.5837 -1.3693 -1.3417
H 1.5408 -0.3555 0.1434
H 0.7912 1.2490 0.0598
O -0.5567 -1.5353 1.3055
C 0.3501 0.2280 2.4905
H -0.7173 -1.8221 0.3823
C -0.0549 -0.2690 -1.2505
N 0.0270 0.5831 -2.2867
H -0.4135 0.3220 -3.1506
C -0.2778 -0.2063 1.2378
C 0.5943 0.1801 0.0422
N 0.9020 0.5865 3.4406
H 0.3564 1.5213 -2.1678
Br -1.9581 0.8875 1.0953

Structure: N#C[C@@](O)(Br)CC(N)=O

29
C11H14O2S2
H 2.4924 1.7178 -1.1563
H 0.0210 -1.0909 5.2328
H 1.3252 1.5838 -4.5767
C 0.0890 -1.5538 3.0649
S 0.9170 3.1982 -2.8828
H -1.4320 -2.4212 -1.0805
O 0.0259 -0.4459 -0.4002
C -0.2664 -0.8178 4.2295
S -1.2784 0.4427 2.2474
C 1.3206 0.0897 -0.2303
H 0.8212 3.1690 -5.2380
C 0.6317 2.4158 -4.4776
H 0.5782 -2.2144 0.4995
C -1.0051 0.2908 3.9312
H 0.6772 -2.4599 3.0737
C -0.3938 -0.9940 1.9150
C -2.5438 -2.5373 0.6978
H 1.4732 0.4079 0.8081
H 2.0750 -0.6772 -0.4485
H -0.4568 1.3845 -1.9392
C 0.5569 1.7615 -1.9100
H -3.3751 -3.0537 0.2414
C 1.5112 1.2551 -1.1366
H -0.4013 2.0764 -4.5326
C -1.4802 -2.1926 -0.0226
C -0.2577 -1.5001 0.5111
H -2.6085 -2.3146 1.7541
O 2.3740 3.4467 -2.7833
H -1.3909 1.0335 4.6089

Structure: C=C[C@@H](OC/C=C/[S@](C)=O)c1cccs1

29
C11H14O2S2
H 1.1113 0.9240 -4.5415
H -1.6393 -0.2042 -1.3752
C 1.1170 -2.8604 -0.4912
O -2.8512 0.9258 0.4850
S 1.7546 -0.3621 -2.5745
H 2.4768 -4.4447 -0.3073
H -0.2621 -1.4664 0.3237
H -2.9080 2.6419 2.6893
H -1.3730 1.0263 -3.6916
H 2.2119 0.8788 1.5014
H -1.6248 0.5562 3.0567
C -0.5657 0.5332 -3.1731
C 0.7177 0.4932 -3.6363
C 1.3023 0.4282 1.1067
C -2.2507 3.0460 1.9216
C -0.9361 0.7692 2.2457
C 0.4646 -0.6754 -1.4780
C 2.2398 -3.4223 -0.0520
H 2.9365 -2.8719 0.5615
H 0.4261 -3.4159 -1.1137
H -2.8065 3.7088 1.2633
C -0.7109 -0.1380 -1.9263
H 0.9198 1.0652 0.3062
H 0.6170 -0.3726 3.0283
O 1.6925 -0.8383 0.6036
C 0.6977 -1.4476 -0.2095
C 0.2973 0.2612 2.2080
H -1.4036 3.5692 2.3615
S -1.6508 1.6924 0.9077

Structure: C=C[C@@H](OC/C=C\[S@](C)=O)c1cccs1

12
C2H6F2OSi
C -0.1996 -0.1224 -0.9909
H 0.5918 -0.8697 -1.0983
C -1.3711 -0.7788 -0.3056
H -2.2021 -0.1008 -0.1187
F -0.9688 -1.2902 0.8881
H -0.5147 0.2023 -1.9812
O 0.2273 0.9998 -0.2627
H 0.6759 0.6363 2.2619
H 2.3277 -0.0870 0.6703
Si 1.3151 0.9446 0.9723
H 1.9261 2.2796 1.0299
F -1.8077 -1.8137 -1.0652

Structure: FC(F)CO[SiH3]

17
C5H9FO2
H 0.7361 -2.3022 -1.9508
H 0.6460 2.3328 1.1144
H 0.9409 -0.6915 -2.6954
H -0.7745 -0.7351 1.9641
O 1.1587 -1.3661 0.3621
C -1.4967 -0.0443 1.5284
H 1.5850 1.2457 -0.7657
C 0.7750 -0.6817 -0.5610
O -0.9901 1.2171 1.3834
C 0.4448 -1.2579 -1.9070
H -2.4142 0.0279 2.1036
C 0.3839 1.2844 1.0051
F -1.8448 -0.5793 0.2875
H 0.9857 0.6913 1.6963
H -0.1416 1.2001 -1.0830
C 0.6362 0.8245 -0.4188
H -0.6303 -1.1656 -2.0631

Structure: CC(=O)CCOCF